Computed positions (Å) and forces (kcal/mol/Å, ±0.2), a distorted molecule. Atoms in the order of the SMILES, hydrogens last

## C#C/C=C/COCC=C

Energy above the relaxed shape: 53.3 kcal/mol

atom x y z Fx Fy Fz
C1 2.521 3.758 1.949 59.2 83.2 88.3
C2 1.743 3.041 1.426 -17.2 -65.2 -40.0
C3 1.197 1.972 0.677 -14.0 8.1 25.7
C4 1.385 0.670 0.794 60.7 -2.9 29.7
C5 0.661 -0.321 0.018 -22.0 -80.8 -43.1
O6 -0.381 0.185 -0.825 12.1 18.2 13.2
C7 -1.095 -0.813 -1.581 -149.7 164.2 70.0
C8 -2.062 -1.533 -0.717 38.9 -6.7 -6.3
C9 -1.945 -2.828 -0.578 -50.3 -110.0 10.1
H10 2.988 4.397 2.752 -15.2 -23.3 -40.8
H11 0.300 2.159 0.225 -44.4 23.6 -43.9
H12 2.199 0.325 1.496 -21.7 -0.4 -23.5
H13 0.172 -1.056 0.723 15.8 9.6 -11.8
H14 1.355 -0.968 -0.709 -20.6 28.8 39.8
H15 -0.453 -1.257 -2.132 88.3 -86.6 -88.4
H16 -1.879 -0.075 -2.226 56.1 -45.1 23.5
H17 -2.721 -0.960 -0.126 -17.1 14.5 6.1
H18 -1.229 -3.442 -1.194 -15.5 20.1 18.2
H19 -2.792 -3.545 -0.025 56.6 50.9 -26.9